## Computed conformers of NCC(=O)Nc1cnnc(C(=O)CN)n1 (isolated molecules, atoms numbered as in the SMILES, hydrogens last, ±0.4 kJ/mol)

conformer	shape	relative energy (kJ/mol)
1	H16-N1-C2-C3 92°; N1-C2-C3-O4 -167°; C2-C3-N5-C6 179°; C3-N5-C6-C7 0°; N9-C10-C11-O12 -179°; hydrogen bond N5-H···N1 2.12 Å	0.0
2	H16-N1-C2-C3 149°; N1-C2-C3-O4 166°; C2-C3-N5-C6 -179°; C3-N5-C6-C7 0°; N9-C10-C11-O12 175°; hydrogen bond N5-H···N1 2.13 Å	2.9
3	H16-N1-C2-C3 148°; N1-C2-C3-O4 167°; C2-C3-N5-C6 -178°; C3-N5-C6-C7 -1°; N9-C10-C11-O12 -2°; hydrogen bond N5-H···N1 2.12 Å	8.5
4	H16-N1-C2-C3 -60°; N1-C2-C3-O4 -4°; C2-C3-N5-C6 179°; C3-N5-C6-C7 -1°; N9-C10-C11-O12 179°	10.5